Computed reaction energies (gas phase, 298.15 K, machine-learned potential, ±2 kJ/mol):

reaction	type	heat of reaction (kJ/mol)
NCPS + chlorine, ClCl → NC(Cl)PS + hydrogen chloride, Cl	chlorination of a saturated carbon	-138
O=C(O)CCP + methane, C → CCCP + formic acid, O=CO	exchange of groups with methane	40
O=C(O)CCP + chlorine, ClCl → O=C(O)C(Cl)CP + hydrogen chloride, Cl	chlorination of a saturated carbon	-110
O=C(O)CP[N+](=O)[O-] + methane, C → CCP[N+](=O)[O-] + formic acid, O=CO	exchange of groups with methane	32
O=C(O)CP[N+](=O)[O-] + chlorine, ClCl → O=C(O)C(Cl)P[N+](=O)[O-] + hydrogen chloride, Cl	chlorination of a saturated carbon	-92
O=C(O)PCC(F)F + methane, C → CC(F)F + CPC(=O)O	exchange of groups with methane	3
O=C(O)PCC(F)F + methylamine, CN → CNC(=O)PCC(F)F + water, O	condensation of the acid with methylamine	-33
O=C(O)PCCF + methane, C → CCF + CPC(=O)O	exchange of groups with methane	7
O=C(O)PCCF + chlorine, ClCl → O=C(O)PCC(F)Cl + hydrogen chloride, Cl	chlorination of a saturated carbon	-130
O=CCPC1CC1 + chlorine, ClCl → O=CC(Cl)PC1CC1 + hydrogen chloride, Cl	chlorination of a saturated carbon	-110
O=CCPC1CC1 + hydroxylamine, NO → ON=CCPC1CC1 + water, O	oxime formation	-50